Vibrations (computed, isolated molecules, harmonic)

CN(c1nccc2c(N)cncc12)[C@H]([N+](=O)[O-])C1(S(N)(=O)=O)CC1, C13H16N6O4S:

Frequencies (harmonic, cm-1): 26, 38, 46, 60, 70, 83, 122, 145, 163, 168, 184, 200, 207, 228, 229, 237, 256, 265, 292, 307, 318, 343, 355, 362, 368, 413, 456, 474, 484, 497, 504, 517, 530, 533, 587, 600, 620, 631, 658, 665, 691, 729, 734, 776, 791, 805, 816, 835, 852, 889, 898, 905, 908, 924, 954, 966, 979, 981, 1007, 1060, 1076, 1095, 1098, 1106, 1115, 1154, 1162, 1177, 1184, 1199, 1231, 1236, 1241, 1282, 1316, 1327, 1330, 1342, 1353, 1392, 1401, 1405, 1411, 1439, 1455, 1465, 1470, 1486, 1509, 1512, 1532, 1545, 1591, 1594, 1617, 1627, 1657, 1671, 3070, 3150, 3150, 3152, 3156, 3166, 3175, 3188, 3194, 3212, 3244, 3270, 3535, 3560, 3648, 3659
Zero-point energy: 8.373 eV
Entropy at 298.15 K (vibrations below 60 cm^-1 counted as 60): 636.2 J/(mol K)
Rotational constants (GHz): 0.412, 0.161, 0.132

CCO[C@H]1[C@H](C(=O)OC)CC[C@H]1C#C[N+](=O)[O-], C11H15NO5:

Frequencies (harmonic, cm-1): 14, 18, 26, 35, 46, 71, 84, 108, 138, 145, 159, 182, 193, 230, 254, 258, 287, 338, 350, 362, 440, 469, 518, 595, 634, 637, 666, 740, 763, 782, 822, 827, 835, 888, 918, 933, 951, 990, 1019, 1061, 1067, 1086, 1114, 1129, 1166, 1179, 1186, 1191, 1194, 1202, 1215, 1237, 1265, 1282, 1306, 1312, 1339, 1356, 1361, 1378, 1396, 1408, 1419, 1451, 1481, 1493, 1495, 1497, 1508, 1508, 1508, 1530, 1570, 1787, 2313, 2994, 3017, 3031, 3052, 3062, 3067, 3075, 3088, 3107, 3120, 3131, 3134, 3139, 3150, 3183
Zero-point energy: 7.009 eV
Entropy at 298.15 K (vibrations below 60 cm^-1 counted as 60): 581.6 J/(mol K)
Rotational constants (GHz): 0.622, 0.259, 0.223

CCO[C@H]1[C@@H](C#C[N+](=O)[O-])CC[C@H]1C(=O)OC, C11H15NO5:

Frequencies (harmonic, cm-1): 19, 21, 31, 40, 62, 68, 83, 108, 137, 148, 162, 175, 194, 224, 244, 264, 270, 343, 348, 391, 436, 466, 516, 592, 597, 629, 670, 737, 741, 785, 818, 827, 871, 884, 913, 934, 946, 978, 1002, 1036, 1070, 1096, 1114, 1140, 1148, 1159, 1184, 1186, 1190, 1216, 1233, 1244, 1265, 1280, 1301, 1309, 1321, 1343, 1366, 1375, 1388, 1390, 1410, 1448, 1478, 1491, 1496, 1496, 1506, 1510, 1514, 1532, 1569, 1807, 2315, 3006, 3039, 3050, 3053, 3061, 3064, 3071, 3078, 3081, 3128, 3132, 3136, 3142, 3146, 3179
Zero-point energy: 7.003 eV
Entropy at 298.15 K (vibrations below 60 cm^-1 counted as 60): 581.5 J/(mol K)
Rotational constants (GHz): 0.881, 0.248, 0.209

C[C@]12CN[C@H](CN)[C@@H]1CCCN2, C9H19N3:

Frequencies (harmonic, cm-1): 82, 127, 136, 180, 203, 259, 276, 288, 316, 342, 359, 394, 418, 458, 496, 532, 540, 641, 711, 730, 742, 818, 834, 861, 866, 886, 913, 945, 967, 983, 993, 1011, 1034, 1062, 1080, 1089, 1123, 1138, 1156, 1173, 1195, 1209, 1212, 1243, 1250, 1267, 1293, 1322, 1339, 1341, 1355, 1372, 1378, 1383, 1385, 1408, 1414, 1424, 1465, 1478, 1491, 1492, 1496, 1512, 1517, 1522, 1529, 1657, 2967, 2980, 2989, 3002, 3018, 3034, 3044, 3049, 3069, 3079, 3094, 3097, 3100, 3124, 3132, 3482, 3501, 3553, 3592
Zero-point energy: 7.812 eV
Entropy at 298.15 K (vibrations below 60 cm^-1 counted as 60): 429.0 J/(mol K)
Rotational constants (GHz): 1.649, 0.715, 0.608

Cc1nc(C(F)(F)F)co1, C5H4F3NO:

Frequencies (harmonic, cm-1): 49, 98, 125, 150, 250, 324, 362, 414, 441, 556, 590, 662, 702, 730, 762, 815, 935, 978, 1042, 1074, 1139, 1154, 1202, 1206, 1259, 1350, 1402, 1423, 1489, 1493, 1639, 1661, 3063, 3133, 3175, 3311
Zero-point energy: 2.489 eV
Entropy at 298.15 K (vibrations below 60 cm^-1 counted as 60): 389.2 J/(mol K)
Rotational constants (GHz): 3.123, 0.840, 0.751

O=CCOC(=O)OCCF, C5H7FO4:

Frequencies (harmonic, cm-1): 48, 52, 78, 117, 144, 158, 245, 286, 317, 388, 470, 538, 675, 750, 778, 815, 871, 893, 907, 979, 1083, 1112, 1115, 1152, 1197, 1285, 1304, 1324, 1339, 1398, 1406, 1417, 1442, 1464, 1484, 1514, 1795, 1812, 2939, 3062, 3068, 3088, 3122, 3135, 3159
Zero-point energy: 3.454 eV
Entropy at 298.15 K (vibrations below 60 cm^-1 counted as 60): 422.9 J/(mol K)
Rotational constants (GHz): 3.699, 0.621, 0.598